## Computed effects of one substituent (isolated molecules, 298.15 K, ±0.6 kcal/mol)

### Bond dissociation enthalpy

substituent: molecule | product | bond dissociation enthalpy (kcal/mol)
oxiranyl: N#Cc1ccc([SiH2]OCC2CO2)cc1 | N#Cc1ccc([SiH2][O])cc1 + [CH2]C1CO1 | 95.5
4-methylphenyl: Cc1ccc(CO[SiH2]c2ccc(C#N)cc2)cc1 | [CH2]c1ccc(C)cc1 + N#Cc1ccc([SiH2][O])cc1 | 86.9
difluoromethyl: N#Cc1ccc([SiH2]OCC(F)F)cc1 | N#Cc1ccc([SiH2][O])cc1 + [CH2]C(F)F | 97.5
aminomethyl: N#Cc1ccc([SiH2]OCCN)cc1 | N#Cc1ccc([SiH2][O])cc1 + [CH2]CN | 99.1
H: CO[SiH2]c1ccc(C#N)cc1 | [CH3] + N#Cc1ccc([SiH2][O])cc1 | 94.6
chloro: N#Cc1ccc([SiH2]OCCl)cc1 | N#Cc1ccc([SiH2][O])cc1 + [CH2]Cl | 96.6

substituent: molecule | product | bond dissociation enthalpy (kcal/mol)
acetyl: CC(=O)CC(O)CCc1ccccc1 | CC(=O)C[CH]O + [CH2]Cc1ccccc1 | 87.8
methylthio: CSCC(O)CCc1ccccc1 | CSC[CH]O + [CH2]Cc1ccccc1 | 87.1
acetamido: CC(=O)NCC(O)CCc1ccccc1 | CC(=O)NC[CH]O + [CH2]Cc1ccccc1 | 86.7
methylsulfonyl: CS(=O)(=O)CC(O)CCc1ccccc1 | CS(=O)(=O)C[CH]O + [CH2]Cc1ccccc1 | 85.6
benzyl: OC(CCc1ccccc1)CCc1ccccc1 | O[CH]CCc1ccccc1 + [CH2]Cc1ccccc1 | 87.7
H: CC(O)CCc1ccccc1 | C[CH]O + [CH2]Cc1ccccc1 | 87.4
phenyl: OC(CCc1ccccc1)Cc1ccccc1 | O[CH]Cc1ccccc1 + [CH2]Cc1ccccc1 | 88.8
hydroxy: OCC(O)CCc1ccccc1 | O[CH]CO + [CH2]Cc1ccccc1 | 87.3
chloro: OC(CCl)CCc1ccccc1 | O[CH]CCl + [CH2]Cc1ccccc1 | 87.4
amino: NCC(O)CCc1ccccc1 | NC[CH]O + [CH2]Cc1ccccc1 | 87.1
mercapto: OC(CS)CCc1ccccc1 | O[CH]CS + [CH2]Cc1ccccc1 | 87.5
ethynyl: C#CCC(O)CCc1ccccc1 | C#CC[CH]O + [CH2]Cc1ccccc1 | 89.0
carboxy: O=C(O)CC(O)CCc1ccccc1 | O=C(O)C[CH]O + [CH2]Cc1ccccc1 | 88.2
cyano: N#CCC(O)CCc1ccccc1 | N#CC[CH]O + [CH2]Cc1ccccc1 | 89.2
formyl: O=CCC(O)CCc1ccccc1 | O=CC[CH]O + [CH2]Cc1ccccc1 | 88.1
hydroxymethyl: OCCC(O)CCc1ccccc1 | O[CH]CCO + [CH2]Cc1ccccc1 | 86.6
vinyl: C=CCC(O)CCc1ccccc1 | C=CC[CH]O + [CH2]Cc1ccccc1 | 88.0
nitro: O=[N+]([O-])CC(O)CCc1ccccc1 | O=[N+]([O-])C[CH]O + [CH2]Cc1ccccc1 | 87.0
acetoxy: CC(=O)OCC(O)CCc1ccccc1 | CC(=O)OC[CH]O + [CH2]Cc1ccccc1 | 84.1
fluoro: OC(CF)CCc1ccccc1 | O[CH]CF + [CH2]Cc1ccccc1 | 88.2
aminomethyl: NCCC(O)CCc1ccccc1 | NCC[CH]O + [CH2]Cc1ccccc1 | 84.8
isopropyl: CC(C)CC(O)CCc1ccccc1 | CC(C)C[CH]O + [CH2]Cc1ccccc1 | 87.2
bromo: OC(CBr)CCc1ccccc1 | O[CH]CBr + [CH2]Cc1ccccc1 | 85.1
methoxycarbonyl: COC(=O)CC(O)CCc1ccccc1 | COC(=O)C[CH]O + [CH2]Cc1ccccc1 | 87.0
methyl: CCC(O)CCc1ccccc1 | CC[CH]O + [CH2]Cc1ccccc1 | 87.4
methoxy: COCC(O)CCc1ccccc1 | COC[CH]O + [CH2]Cc1ccccc1 | 88.1
trifluoromethyl: OC(CCc1ccccc1)CC(F)(F)F | O[CH]CC(F)(F)F + [CH2]Cc1ccccc1 | 88.3
tert-butyl: CC(C)(C)CC(O)CCc1ccccc1 | CC(C)(C)C[CH]O + [CH2]Cc1ccccc1 | 86.4
dimethylamino: CN(C)CC(O)CCc1ccccc1 | CN(C)C[CH]O + [CH2]Cc1ccccc1 | 86.3
carbamoyl: NC(=O)CC(O)CCc1ccccc1 | NC(=O)C[CH]O + [CH2]Cc1ccccc1 | 87.2
cyclopropyl: OC(CCc1ccccc1)CC1CC1 | O[CH]CC1CC1 + [CH2]Cc1ccccc1 | 86.6
ethyl: CCCC(O)CCc1ccccc1 | CCC[CH]O + [CH2]Cc1ccccc1 | 87.3

### Proton affinity

substituent: molecule | product | proton affinity (kcal/mol)
propynyl: CC#CCSSCc1ccc(Cl)cc1 | CC#CC[SH+]SCc1ccc(Cl)cc1 | 198.0
2-furyl: Clc1ccc(CSSCc2ccco2)cc1 | Clc1ccc(CS[SH+]Cc2ccco2)cc1 | 194.9
2-thienyl: Clc1ccc(CSSCc2cccs2)cc1 | Clc1ccc(CS[SH+]Cc2cccs2)cc1 | 199.0
methylsulfonyl: CS(=O)(=O)CSSCc1ccc(Cl)cc1 | CS(=O)(=O)C[SH+]SCc1ccc(Cl)cc1 | 189.9
H: CSSCc1ccc(Cl)cc1 | C[SH+]SCc1ccc(Cl)cc1 | 194.9
2-oxopropyl: CC(=O)CCSSCc1ccc(Cl)cc1 | CC(=O)CC[SH+]SCc1ccc(Cl)cc1 | 201.8
phenoxy: Clc1ccc(CSSCOc2ccccc2)cc1 | Clc1ccc(CS[SH+]COc2ccccc2)cc1 | 194.6